## Calculated vibrations (isolated molecules, harmonic)

### CC(=O)N[C@@H]1CCC=C[C@H]1B(O)O, C8H14BNO3

Frequencies (harmonic, cm-1): 53, 62, 81, 94, 107, 148, 200, 223, 250, 291, 309, 398, 412, 458, 482, 495, 513, 522, 579, 628, 643, 657, 684, 752, 820, 849, 882, 926, 951, 980, 994, 1006, 1021, 1041, 1060, 1064, 1106, 1122, 1130, 1148, 1176, 1214, 1228, 1265, 1275, 1308, 1341, 1364, 1376, 1390, 1402, 1412, 1423, 1440, 1480, 1487, 1495, 1498, 1568, 1696, 1710, 2971, 3014, 3022, 3060, 3066, 3071, 3084, 3146, 3150, 3162, 3185, 3545, 3634, 3854
Zero-point energy: 142.5 kcal/mol
Entropy at 298.15 K (vibrations below 60 cm^-1 counted as 60): 474.4 J/(mol K)
Rotational constants (GHz): 0.994, 0.654, 0.443

### CN(C)[C@@H]1[C@@H](C#N)[C@@](C=O)(C(N)=O)[C@H](CO)[C@]1(S)OC[N+](=O)[O-], C12H18N4O6S

Frequencies (harmonic, cm-1): 40, 48, 52, 62, 70, 75, 89, 97, 110, 112, 125, 143, 155, 188, 203, 216, 222, 234, 239, 258, 270, 272, 285, 304, 321, 329, 345, 364, 373, 378, 390, 425, 448, 455, 500, 505, 515, 553, 574, 581, 592, 663, 705, 721, 739, 771, 786, 822, 843, 895, 914, 928, 944, 980, 998, 1037, 1053, 1065, 1068, 1093, 1107, 1114, 1125, 1127, 1141, 1151, 1161, 1184, 1189, 1197, 1223, 1244, 1277, 1290, 1294, 1320, 1333, 1352, 1359, 1378, 1394, 1407, 1418, 1442, 1447, 1453, 1458, 1483, 1499, 1502, 1514, 1518, 1523, 1529, 1608, 1633, 1740, 1764, 2292, 2633, 2976, 2997, 3009, 3027, 3052, 3062, 3066, 3082, 3088, 3093, 3095, 3128, 3162, 3187, 3538, 3702, 3851
Zero-point energy: 199.4 kcal/mol
Entropy at 298.15 K (vibrations below 60 cm^-1 counted as 60): 686.2 J/(mol K)
Rotational constants (GHz): 0.308, 0.244, 0.191

### CN(C)[C@@H]1[C@@H](C#N)[C@](C=O)(C(N)=O)[C@@H](CO)[C@@]1(S)OC[N+](=O)[O-], C12H18N4O6S

Frequencies (harmonic, cm-1): 24, 40, 49, 60, 62, 70, 82, 107, 115, 128, 133, 162, 165, 173, 198, 213, 232, 248, 254, 260, 278, 282, 290, 300, 324, 330, 345, 361, 368, 412, 432, 443, 463, 480, 500, 511, 522, 544, 572, 585, 599, 641, 648, 682, 700, 752, 772, 809, 874, 890, 899, 912, 939, 986, 1015, 1028, 1042, 1059, 1068, 1092, 1103, 1117, 1124, 1127, 1136, 1145, 1161, 1193, 1199, 1219, 1227, 1253, 1264, 1274, 1300, 1312, 1324, 1345, 1357, 1367, 1374, 1387, 1413, 1421, 1428, 1449, 1454, 1481, 1484, 1501, 1513, 1517, 1531, 1532, 1632, 1642, 1751, 1774, 2292, 2666, 2987, 2987, 3002, 3062, 3065, 3083, 3086, 3090, 3099, 3106, 3128, 3132, 3143, 3174, 3543, 3703, 3856
Zero-point energy: 199.5 kcal/mol
Entropy at 298.15 K (vibrations below 60 cm^-1 counted as 60): 683.0 J/(mol K)
Rotational constants (GHz): 0.334, 0.223, 0.175

### CCOc1cc(NC(=O)N[C@@H]2CC[C@@H]3CCO[C@H]3C2)cnn1, C15H22N4O3

Frequencies (harmonic, cm-1): 12, 17, 39, 50, 69, 74, 82, 99, 115, 170, 186, 190, 208, 219, 244, 273, 280, 309, 327, 345, 370, 399, 405, 429, 467, 486, 496, 506, 519, 557, 617, 622, 657, 677, 703, 748, 750, 764, 800, 813, 820, 844, 862, 869, 880, 896, 926, 939, 950, 958, 977, 983, 1018, 1020, 1028, 1075, 1077, 1091, 1106, 1113, 1125, 1128, 1133, 1166, 1170, 1183, 1197, 1214, 1217, 1231, 1233, 1258, 1261, 1275, 1294, 1315, 1321, 1333, 1340, 1360, 1367, 1375, 1379, 1385, 1393, 1396, 1411, 1416, 1436, 1442, 1460, 1485, 1493, 1498, 1501, 1502, 1505, 1515, 1528, 1534, 1547, 1615, 1653, 1779, 2911, 3002, 3019, 3039, 3042, 3049, 3051, 3055, 3079, 3082, 3094, 3099, 3103, 3114, 3121, 3123, 3134, 3153, 3192, 3259, 3617, 3628
Zero-point energy: 234.2 kcal/mol
Entropy at 298.15 K (vibrations below 60 cm^-1 counted as 60): 621.4 J/(mol K)
Rotational constants (GHz): 0.769, 0.091, 0.090

### CCOc1cc(NC(=O)N[C@@H]2CC[C@H]3CCO[C@@H]3C2)cnn1, C15H22N4O3

Frequencies (harmonic, cm-1): 15, 22, 33, 47, 71, 77, 83, 96, 111, 166, 178, 194, 211, 213, 235, 259, 273, 296, 324, 343, 346, 379, 395, 436, 466, 467, 489, 498, 513, 538, 602, 624, 657, 662, 694, 755, 766, 773, 791, 806, 821, 833, 876, 883, 885, 898, 913, 937, 950, 990, 998, 1010, 1018, 1024, 1032, 1068, 1079, 1095, 1106, 1125, 1135, 1137, 1155, 1164, 1174, 1195, 1197, 1210, 1226, 1230, 1236, 1260, 1268, 1281, 1298, 1302, 1320, 1334, 1347, 1349, 1361, 1373, 1375, 1387, 1388, 1405, 1413, 1416, 1432, 1439, 1476, 1489, 1493, 1498, 1503, 1506, 1508, 1519, 1531, 1535, 1558, 1608, 1654, 1772, 2933, 3008, 3014, 3024, 3030, 3045, 3050, 3058, 3071, 3083, 3085, 3096, 3096, 3100, 3121, 3124, 3135, 3154, 3159, 3269, 3615, 3633
Zero-point energy: 234.2 kcal/mol
Entropy at 298.15 K (vibrations below 60 cm^-1 counted as 60): 624.3 J/(mol K)
Rotational constants (GHz): 0.989, 0.081, 0.078

### COCCC[C@@H](Cl)C(C)C, C8H17ClO

Frequencies (harmonic, cm-1): 34, 48, 74, 101, 156, 174, 209, 219, 232, 244, 272, 293, 321, 373, 430, 460, 527, 572, 653, 782, 843, 898, 931, 940, 968, 981, 1021, 1062, 1092, 1109, 1131, 1166, 1174, 1188, 1196, 1221, 1244, 1255, 1291, 1301, 1332, 1367, 1370, 1397, 1404, 1410, 1426, 1431, 1476, 1483, 1487, 1495, 1500, 1501, 1512, 1515, 1520, 1537, 2981, 2993, 3011, 3014, 3035, 3044, 3047, 3048, 3055, 3086, 3098, 3105, 3110, 3117, 3121, 3127, 3138
Zero-point energy: 152.2 kcal/mol
Entropy at 298.15 K (vibrations below 60 cm^-1 counted as 60): 466.6 J/(mol K)
Rotational constants (GHz): 1.589, 0.595, 0.546